## Enthalpies of isomers, computed (isolated molecules, 298.15 K)

### C13H12O3S (±0.7 kcal/mol)

isomer: relative enthalpy (kcal/mol)
COc1c(SC)ccc2c(C(=O)O)cccc12: 0.0
CS(=O)(=O)c1ccc(O)c(-c2ccccc2)c1: 8.1
COS(=O)(=O)c1cccc(-c2ccccc2)c1: 12.6
O=S(=O)(OCc1ccccc1)c1ccccc1: 13.9
O=C(COc1ccccc1)OCc1cccs1: 18.2
CS(=O)(=O)c1ccc(Oc2ccccc2)cc1: 21.0
CS(=O)(=O)c1cccc(Oc2ccccc2)c1: 21.8
COC(=O)[C@@H](Sc1ccccc1)c1ccoc1: 22.5
O=C(COc1ccccc1)[C@@H](O)c1cccs1: 26.5
O=C(COc1ccccc1)SCc1ccco1: 30.3
O=S(=O)(c1ccccc1)c1coc2c1CCC2: 38.1
S=C(Cc1ccco1)OCOc1ccccc1: 39.5

### C9H14O (±0.5 kcal/mol)

C=C(C)[C@@H]1CC[C@H]1C(C)=O: 0.0
CC#CCC(=O)C(C)(C)C: 8.4
OC/C(=C/C1CC1)C1CC1: 31.0

### C15H28N2 (±0.3 kcal/mol)

C1CC[C@@H]2C[C@H]3CNCNC[C@@H]3CCC[C@@H]2C1: 0.0
C1CC[C@@H]2C[C@@H]3CNCNC[C@H]3CCC[C@@H]2C1: 2.2
C1CC[C@@H]2C[C@@H]3CNCNC[C@@H]3CCC[C@H]2C1: 2.7
C1CC[C@@H]2C[C@@H]3CNCNC[C@H]3CCC[C@H]2C1: 3.6

### C13H9F3N4O2 (±0.9 kcal/mol)

NC(=O)c1ncncc1C(=O)Nc1ccccc1C(F)(F)F: 0.0
C=Cc1nncnc1NC(=O)c1ccccc1OC(F)(F)F: 52.1

### C8H12O3 (±0.2 kcal/mol)

C=C[C@@H](C)OC/C=C/C(=O)O: 0.0
C=C[C@@H](C)OC/C=C\C(=O)O: 0.9

### C7H7NO (±0.4 kcal/mol)

C=C(C=O)/C=C/CC#N: 0.0
C#C/C=C/C(=C)C(N)=O: 13.9
CC#CC#CCC(N)=O: 20.6
C#CCCC#CC(N)=O: 32.4
N#CCCC#C[C@@H]1CO1: 39.6

### C6H8ClNO3 (±0.2 kcal/mol)

C=C(CO/C=C/CCl)[N+](=O)[O-]: 0.0
C=C(CO/C=C\CCl)[N+](=O)[O-]: 0.2

### C10H8F4 (±0.6 kcal/mol)

C/C(F)=C/c1ccc(C(F)(F)F)cc1: 0.0
Fc1cccc(/C=C/CC(F)(F)F)c1: 1.1
FCc1cccc(/C=C/C(F)(F)F)c1: 5.9
FC/C=C/c1cccc(C(F)(F)F)c1: 6.3
Fc1ccc([C@@H]2C[C@H]2C(F)(F)F)cc1: 9.7
F[C@@H]1C[C@H]1c1ccc(C(F)(F)F)cc1: 15.1